Calculated vibrations (gas phase, harmonic):

C=C(C)[C@@H]1C(=O)N[C@@H]1c1ccc([N+](=O)[O-])cc1, C12H12N2O3:

Frequencies (harmonic, cm-1): 32, 39, 46, 61, 83, 124, 166, 170, 180, 221, 245, 302, 320, 355, 402, 420, 437, 462, 499, 523, 530, 587, 636, 666, 678, 706, 715, 766, 775, 822, 853, 866, 873, 916, 935, 940, 959, 986, 999, 1017, 1032, 1035, 1058, 1080, 1122, 1134, 1152, 1187, 1197, 1233, 1253, 1281, 1315, 1343, 1362, 1385, 1387, 1394, 1417, 1454, 1457, 1488, 1501, 1535, 1586, 1651, 1656, 1701, 1856, 3028, 3057, 3068, 3088, 3130, 3148, 3181, 3206, 3235, 3235, 3241, 3614
Zero-point energy: 591 kJ/mol
Entropy at 298.15 K (vibrations below 60 cm^-1 counted as 60): 522.4 J/(mol K)
Rotational constants (GHz): 1.042, 0.247, 0.241

C=C(C)[C@@H]1C(=O)N[C@H]1c1ccc([N+](=O)[O-])cc1, C12H12N2O3:

Frequencies (harmonic, cm-1): 21, 36, 46, 55, 62, 114, 162, 173, 182, 194, 252, 307, 319, 374, 393, 418, 443, 469, 500, 502, 529, 566, 635, 674, 687, 704, 727, 753, 766, 840, 854, 863, 873, 891, 926, 940, 974, 990, 1002, 1015, 1034, 1048, 1070, 1074, 1121, 1134, 1163, 1189, 1195, 1232, 1253, 1292, 1315, 1332, 1343, 1381, 1385, 1388, 1420, 1453, 1457, 1491, 1504, 1535, 1587, 1651, 1656, 1702, 1859, 3030, 3061, 3092, 3097, 3134, 3146, 3183, 3198, 3234, 3235, 3237, 3613
Zero-point energy: 591 kJ/mol
Entropy at 298.15 K (vibrations below 60 cm^-1 counted as 60): 527.3 J/(mol K)
Rotational constants (GHz): 1.126, 0.215, 0.195

C=C[C@@H](CC(C)=O)OC(=O)C[S@](C)=O, C9H14O4S:

Frequencies (harmonic, cm-1): 21, 39, 48, 62, 82, 103, 114, 129, 145, 161, 201, 237, 244, 287, 301, 320, 339, 409, 418, 448, 473, 544, 582, 642, 687, 692, 722, 797, 811, 839, 881, 925, 942, 958, 973, 981, 1001, 1010, 1042, 1073, 1105, 1121, 1142, 1163, 1201, 1222, 1233, 1309, 1316, 1330, 1344, 1384, 1396, 1409, 1446, 1448, 1460, 1466, 1472, 1474, 1486, 1694, 1773, 1785, 3037, 3045, 3050, 3083, 3085, 3103, 3115, 3142, 3157, 3160, 3164, 3165, 3184, 3239
Zero-point energy: 584 kJ/mol
Entropy at 298.15 K (vibrations below 60 cm^-1 counted as 60): 543.7 J/(mol K)
Rotational constants (GHz): 1.413, 0.279, 0.275

N#CC/C=C(/CO)C1CC1, C8H11NO:

Frequencies (harmonic, cm-1): 31, 78, 83, 110, 188, 218, 251, 278, 318, 337, 364, 437, 515, 549, 629, 752, 801, 829, 870, 899, 926, 940, 973, 990, 1062, 1077, 1097, 1099, 1126, 1134, 1172, 1209, 1220, 1227, 1261, 1317, 1344, 1386, 1410, 1438, 1474, 1477, 1498, 1516, 1728, 2293, 3022, 3066, 3073, 3129, 3139, 3144, 3150, 3182, 3232, 3245, 3839
Zero-point energy: 461 kJ/mol
Entropy at 298.15 K (vibrations below 60 cm^-1 counted as 60): 426.7 J/(mol K)
Rotational constants (GHz): 1.520, 0.975, 0.675

CN(C(N)=O)c1cnc(Cc2cncc3ccccc23)nn1, C15H14N6O:

Frequencies (harmonic, cm-1): 15, 21, 29, 53, 55, 86, 135, 157, 172, 197, 236, 248, 265, 334, 343, 354, 383, 409, 414, 428, 430, 443, 470, 500, 526, 546, 549, 555, 619, 645, 666, 673, 693, 722, 736, 767, 782, 796, 806, 822, 861, 881, 898, 919, 930, 941, 954, 965, 985, 1008, 1039, 1062, 1076, 1097, 1127, 1137, 1161, 1162, 1169, 1188, 1209, 1223, 1253, 1281, 1289, 1312, 1340, 1354, 1371, 1382, 1396, 1412, 1422, 1449, 1455, 1480, 1490, 1492, 1519, 1527, 1546, 1557, 1604, 1616, 1617, 1630, 1670, 1771, 3041, 3062, 3108, 3118, 3147, 3173, 3178, 3186, 3193, 3199, 3207, 3213, 3498, 3720
Zero-point energy: 738 kJ/mol
Entropy at 298.15 K (vibrations below 60 cm^-1 counted as 60): 573.9 J/(mol K)
Rotational constants (GHz): 0.574, 0.147, 0.134

COC(=S)Cc1ccc([N+](=O)[O-])cc1, C9H9NO3S:

Frequencies (harmonic, cm-1): 18, 29, 44, 54, 115, 180, 193, 207, 269, 295, 312, 372, 396, 417, 486, 529, 548, 604, 640, 674, 703, 738, 789, 823, 850, 872, 886, 923, 985, 997, 1037, 1047, 1119, 1134, 1147, 1180, 1198, 1207, 1224, 1250, 1311, 1332, 1341, 1359, 1387, 1449, 1483, 1487, 1490, 1500, 1534, 1587, 1649, 1656, 3061, 3072, 3146, 3148, 3181, 3192, 3194, 3235, 3236
Zero-point energy: 452 kJ/mol
Entropy at 298.15 K (vibrations below 60 cm^-1 counted as 60): 480.5 J/(mol K)
Rotational constants (GHz): 1.421, 0.276, 0.258